## Bonds broken and formed (computed, isolated molecules, 298.15 K, bond dissociation enthalpies in kcal/mol, from a machine-learned potential, ±0.5 kcal/mol)

C=C(C)CC(C=O)OC(F)(F)F + [H][H] -> C=C(C)CC(O)C=O + FC(F)F; broken O-C in C=C(C)CC(C=O)OC(F)(F)F 103.7, H-H in [H][H] 104.1; formed O-H in C=C(C)CC(O)C=O 107.7, C-H in FC(F)F 106.6; ΔH 207.8 - 214.3 = -6.5 kcal/mol

C=C(C)CC(C=O)c1ccc(C)cc1 + C -> CC=O + C=C(C)CCc1ccc(C)cc1; broken C-C in C=C(C)CC(C=O)c1ccc(C)cc1 70.9, C-H in C 104.7; formed C-C in CC=O 84.4, C-H in C=C(C)CCc1ccc(C)cc1 87.5; ΔH 175.6 - 171.9 = 3.7 kcal/mol

C=CCC(C=O)C(=C)C + [H][H] -> C=CCCC(=C)C + C=O; broken C-C in C=CCC(C=O)C(=C)C 70.3, H-H in [H][H] 104.1; formed C-H in C=CCCC(=C)C 87.0, C-H in C=O 88.1; ΔH 174.4 - 175.1 = -0.7 kcal/mol